Geometry of CC(=O)N[C@@H]1C[C@@H](Cl)OC1=O, C6H8ClNO3, computed (isolated molecules, Å, at the energy minimum)

Rotational constants (GHz): 1.699, 0.582, 0.468

19
C6H8ClNO3
Cl -0.8126 -3.6933 0.3282
O -2.2984 0.0105 -1.5684
C -0.1778 -2.5855 -0.9225
H -0.7538 1.5450 -0.5428
O 1.1630 0.7272 1.8064
H -0.9747 -0.7327 0.9513
C -0.4980 -0.4547 0.0062
C 0.6206 1.4522 0.9925
H 0.2386 3.3388 1.8781
N -0.1537 0.9395 -0.0067
H 0.3601 -3.2011 -1.6315
C -1.4792 -0.7301 -1.1175
H 1.1896 -1.7424 0.5655
C 0.6152 -1.4446 -0.3029
O -1.2598 -1.9795 -1.6082
H 0.3637 3.4216 0.1116
C 0.7630 2.9515 1.0069
H 1.8151 3.2003 1.1123
H 1.2790 -1.0226 -1.0585